## Isomers, computed (gas phase, 298.15 K)

### C10H17NO3 (±1 kJ/mol)

| isomer | relative enthalpy (kJ/mol) |
| --- | --- |
| COC(=O)N1CCC[C@H]2CCOC[C@H]21 | 0 |
| COC(=O)N1CCC[C@H]2CCOC[C@@H]21 | 11 |

### C5H8O4 (±0.8 kJ/mol)

| isomer | relative enthalpy (kJ/mol) |
| --- | --- |
| CO[C@H]1C(=O)OC[C@H]1O | 0 |
| CO[C@H]1C(=O)OC[C@@H]1O | 4 |

### C6H6F4O (±0.9 kJ/mol)

| isomer | relative enthalpy (kJ/mol) |
| --- | --- |
| FC/C=C/C=C\OC(F)(F)F | 0 |
| FC/C=C/C=C/OC(F)(F)F | 1 |
| FC/C=C\C=C/OC(F)(F)F | 7 |
| FC/C=C\C=C\OC(F)(F)F | 8 |

### C9H7NO2 (±2 kJ/mol)

| isomer | relative enthalpy (kJ/mol) |
| --- | --- |
| O=C(O)C=C=Cc1ccncc1 | 0 |
| C#Cc1ccc(C(=O)OC)cn1 | 52 |
| C#Cc1cnccc1C(=O)OC | 66 |
| O=[N+]([O-])c1ccc(C2=CC2)cc1 | 370 |

### C7H13N2P (±1.9 kJ/mol)

| isomer | relative enthalpy (kJ/mol) |
| --- | --- |
| CCc1cc(P(C)C)[nH]n1 | 0 |
| CCc1cc(P(C)C)n[nH]1 | 7 |
| CP(C)[C@H](N)n1cccc1 | 7 |

### C10H10N2 (±2 kJ/mol)

| isomer | relative enthalpy (kJ/mol) |
| --- | --- |
| Cc1nc(-c2ccccc2)c[nH]1 | 0 |
| Nc1ccc(-c2ccc[nH]2)cc1 | 27 |
| N#CC/N=C/Cc1ccccc1 | 124 |
| C=CCNc1cccc(C#N)c1 | 125 |

### C16H23N3O3 (±1.3 kJ/mol)

| isomer | relative enthalpy (kJ/mol) |
| --- | --- |
| Cc1ccc(N)cc1C(=O)O[C@H]1NCCCO[C@H]2CCN[C@@H]21 | 0 |
| Cc1ccc(N)cc1C(=O)O[C@H]1NCCCO[C@H]2CCN[C@H]21 | 8 |
| Cc1ccc(N)cc1C(=O)O[C@H]1NCCCO[C@@H]2CCN[C@H]21 | 13 |
| Cc1ccc(N)cc1C(=O)O[C@H]1NCCCO[C@@H]2CCN[C@@H]21 | 15 |

### C4H6F3NO (±0.8 kJ/mol)

| isomer | relative enthalpy (kJ/mol) |
| --- | --- |
| NC[C@H]1O[C@@H]1C(F)(F)F | 0 |
| NC[C@H]1O[C@H]1C(F)(F)F | 14 |